Calculated conformers (isolated molecules, atoms numbered as in the SMILES, hydrogens last, ±0.1 kcal/mol)

CSc1cncc(C(N)=O)c1

conformer	shape	energy above the lowest (kcal/mol)
1	C1-S2-C3-C4 -179°; C6-C7-C8-N9 -18°; C7-C8-N9-H17 -173°	0.00
2	C1-S2-C3-C4 -5°; C6-C7-C8-N9 -160°; C7-C8-N9-H17 21°	1.37
3	C1-S2-C3-C4 55°; C6-C7-C8-N9 20°; C7-C8-N9-H17 20°	1.68
4	C1-S2-C3-C4 -88°; C6-C7-C8-N9 -162°; C7-C8-N9-H17 173°	2.09
5	C1-S2-C3-C4 -59°; C6-C7-C8-N9 161°; C7-C8-N9-H17 -21°	2.32

CS(=O)(=O)c1cnc(B(O)O)s1

conformer	shape	energy above the lowest (kcal/mol)
1	C1-S2-C5-C6 -99°; N7-C8-B9-O10 0°; C8-B9-O10-H17 0°; C8-B9-O11-H18 180°	0.00
2	C1-S2-C5-C6 -98°; N7-C8-B9-O10 -179°; C8-B9-O10-H17 1°; C8-B9-O11-H18 0°	3.55
3	C1-S2-C5-C6 99°; N7-C8-B9-O10 1°; C8-B9-O10-H17 180°; C8-B9-O11-H18 -179°	6.72

COC/C(CCCl)=N\O

conformer	shape	energy above the lowest (kcal/mol)
1	C1-O2-C3-C4 177°; O2-C3-C4-C5 1°; C3-C4-C5-C6 75°; C4-C5-C6-Cl7 -180°; C4-N8-O9-H19 180°	0.00
2	C1-O2-C3-C4 180°; O2-C3-C4-C5 0°; C3-C4-C5-C6 180°; C4-C5-C6-Cl7 -179°; C4-N8-O9-H19 180°	0.02
3	C1-O2-C3-C4 -178°; O2-C3-C4-C5 -14°; C3-C4-C5-C6 -63°; C4-C5-C6-Cl7 -60°; C4-N8-O9-H19 180°	0.03
4	C1-O2-C3-C4 75°; O2-C3-C4-C5 38°; C3-C4-C5-C6 51°; C4-C5-C6-Cl7 59°; C4-N8-O9-H19 180°	0.45

C#C/C=C/OCF

conformer	shape	energy above the lowest (kcal/mol)
1	C3-C4-O5-C6 12°; C4-O5-C6-F7 -74°	0.00
2	C3-C4-O5-C6 -175°; C4-O5-C6-F7 74°	0.34
3	C3-C4-O5-C6 0°; C4-O5-C6-F7 180°	2.41

NCOCC(=O)O

conformer	shape	energy above the lowest (kcal/mol)
1	H8-N1-C2-O3 63°; N1-C2-O3-C4 176°; C2-O3-C4-C5 76°; O3-C4-C5-O6 -3°; C4-C5-O7-H14 -180°	0.00
2	H8-N1-C2-O3 -61°; N1-C2-O3-C4 179°; C2-O3-C4-C5 -179°; O3-C4-C5-O6 179°; C4-C5-O7-H14 0°; hydrogen bond O7-H···O3 1.92 Å	0.30
3	H8-N1-C2-O3 59°; N1-C2-O3-C4 180°; C2-O3-C4-C5 -76°; O3-C4-C5-O6 170°; C4-C5-O7-H14 -178°	1.04
4	H8-N1-C2-O3 -63°; N1-C2-O3-C4 179°; C2-O3-C4-C5 -88°; O3-C4-C5-O6 166°; C4-C5-O7-H14 1°; hydrogen bond O7-H···O3 1.98 Å	1.04
5	H8-N1-C2-O3 -60°; N1-C2-O3-C4 -180°; C2-O3-C4-C5 180°; O3-C4-C5-O6 0°; C4-C5-O7-H14 180°	1.64

CC(=O)Nc1nnoc1[C@H](N)Sc1cncnc1

conformer	shape	energy above the lowest (kcal/mol)
1	C1-C2-N4-C5 178°; C2-N4-C5-N6 -153°; O8-C9-C10-N11 35°; C9-C10-N11-H24 178°; C9-C10-S12-C13 -57°	0.00
2	C1-C2-N4-C5 179°; C2-N4-C5-N6 -150°; O8-C9-C10-N11 31°; C9-C10-N11-H24 -41°; C9-C10-S12-C13 -53°	1.21
3	C1-C2-N4-C5 178°; C2-N4-C5-N6 -149°; O8-C9-C10-N11 15°; C9-C10-N11-H24 -179°; C9-C10-S12-C13 60°	1.77
4	C1-C2-N4-C5 -180°; C2-N4-C5-N6 -146°; O8-C9-C10-N11 5°; C9-C10-N11-H24 -40°; C9-C10-S12-C13 65°	3.55
5	C1-C2-N4-C5 -166°; C2-N4-C5-N6 127°; O8-C9-C10-N11 -111°; C9-C10-N11-H24 83°; C9-C10-S12-C13 88°; hydrogen bond N11-H···O3 1.94 Å	3.89